Conformers (computed, isolated molecules, atoms numbered as in the SMILES, hydrogens last, ±0.4 kJ/mol)

O=S(=O)(c1ccccc1)c1cncc2c1NCNC2:

conformer	shape	relative energy (kJ/mol)
1	O1-S2-C4-C5 -34°; O1-S2-C10-C11 18°; hydrogen bond N16-H···O3 1.99 Å	0.00
2	O1-S2-C4-C5 37°; O1-S2-C10-C11 -17°; hydrogen bond N16-H···O3 2.00 Å	0.03
3	O1-S2-C4-C5 -36°; O1-S2-C10-C11 18°; hydrogen bond N16-H···O3 1.99 Å	0.38

O=S(=O)(c1ccccc1)c1cnno1:

conformer	shape	relative energy (kJ/mol)
1	O1-S2-C4-C5 -158°; O1-S2-C10-C11 128°	0.00
2	O1-S2-C4-C5 -27°; O1-S2-C10-C11 -127°	0.02

O=S(=O)(c1ccccc1)c1nccc2ccncc12:

conformer	shape	relative energy (kJ/mol)
1	O1-S2-C4-C5 -23°; O1-S2-C10-N11 115°	0.00
2	O1-S2-C4-C5 -163°; O1-S2-C10-N11 155°	7.19